Relaxed molecules: computed positions (Å); atoms in no particular order

{"atoms": ["H", "C", "C", "C", "C", "C", "C", "H", "H", "H", "N", "H", "O", "O", "H", "C", "H", "H", "H", "O", "H", "H"],
 "positions": [[2.46, -0.67, 4.02], [0.73, -0.55, 2.97], [-1.35, 0.96, -2.95], [-0.11, -1.01, 3.9], [-0.16, 0.17, -1.11], [0.26, -0.19, 1.6], [0.85, -0.56, -0.65], [-1.31, -0.02, -4.84], [2.65, -0.44, 2.38], [-0.91, 0.68, -0.54], [2.08, -0.25, 3.19], [0.29, 0.89, 1.46], [1.14, -0.8, 0.66], [-2.19, 1.44, -2.24], [-2.22, 1.52, -4.8], [-1.34, 1.0, -4.45], [-0.44, 1.5, -4.79], [-0.76, -0.55, 1.44], [-1.16, -1.15, 3.66], [-0.26, 0.3, -2.49], [1.55, -1.04, -1.31], [0.21, -1.22, 4.91]]}

SMILES: C=C(N)CO/C=C/OC(C)=O

{"atoms": ["H", "O", "C", "C", "H", "O", "C", "H", "H", "H", "C", "C", "H", "C", "H", "C", "H", "C", "H", "C", "H", "C", "C", "H", "H"],
 "positions": [[-1.41, -1.35, 2.51], [3.4, 1.01, -0.5], [1.04, 1.43, -0.1], [0.92, -1.08, 1.08], [4.54, 2.39, -1.4], [-2.65, 0.02, 1.5], [3.5, 2.28, -1.1], [0.88, -2.05, 1.56], [2.85, 2.36, -1.97], [-1.05, 1.56, 0.37], [-2.68, -1.2, 0.74], [-1.51, -0.82, 1.57], [-4.14, -2.55, -1.08], [-3.46, -1.83, -1.5], [3.02, -1.21, 0.63], [-2.67, -1.08, -0.73], [-3.43, -1.74, -2.58], [2.18, 0.64, -0.03], [-3.35, -1.95, 1.14], [2.12, -0.62, 0.57], [1.07, 2.41, -0.55], [-0.16, 0.95, 0.41], [-0.24, -0.3, 1.01], [-2.0, -0.35, -1.16], [3.24, 3.08, -0.39]]}

SMILES: C=C[C@@H]1O[C@@H]1c1ccc(OC)cc1